Computed reaction enthalpies from bond strengths (gas phase, 298.15 K, bond dissociation enthalpies in kJ/mol, machine-learned potential, ±3 kJ/mol):

CS(=O)(=O)c1cccc(C(=O)O)c1[N+](=O)[O-] + OO (hydrogen peroxide) → O=C(O)c1cccc(O)c1[N+](=O)[O-] + CS(=O)(=O)O
Broken: C-S in CS(=O)(=O)c1cccc(C(=O)O)c1[N+](=O)[O-] 335.7, O-O in OO (hydrogen peroxide) 209.5
Formed: C-O in O=C(O)c1cccc(O)c1[N+](=O)[O-] 489.6, S-O in CS(=O)(=O)O 378.3
ΔH = 545.2 - 867.9 = -322.7 kJ/mol

CSc1c(CN)cccc1C(=O)O + ClCl (chlorine) → Cl (hydrogen chloride) + CSc1c(CN)ccc(Cl)c1C(=O)O
Broken: H-C in CSc1c(CN)cccc1C(=O)O 474.9, Cl-Cl in ClCl (chlorine) 242.0
Formed: H-Cl in Cl (hydrogen chloride) 431.1, C-Cl in CSc1c(CN)ccc(Cl)c1C(=O)O 401.3
ΔH = 716.9 - 832.4 = -115.5 kJ/mol

CSc1cccc(C(C)(C)C)c1N(C)C + N (ammonia) → CN (methylamine) + CSc1cccc(C(C)C)c1N(C)C
Broken: C-C in CSc1cccc(C(C)(C)C)c1N(C)C 320.4, N-H in N (ammonia) 448.6
Formed: C-N in CN (methylamine) 352.4, C-H in CSc1cccc(C(C)C)c1N(C)C 377.1
ΔH = 769.0 - 729.5 = 39.5 kJ/mol